# Calculated tautomeric equilibria (isolated molecules, 298.15 K, ±0.02 eV)

| tautomer A | tautomer B | ΔH (A to B) (eV) | ΔG (A to B) (eV) | B at equilibrium (%) |
| --- | --- | --- | --- | --- |
| Cc1ccc(CC(N)=O)cc1 | Cc1ccc(C=C(N)O)cc1 | 0.893 | 0.916 | <1 |
| Cc1ccc(CC(N)=O)cc1 | Cc1ccc(CC(=N)O)cc1 | 0.479 | 0.499 | <1 |
| CC(=O)CCCO | CC(O)=CCCO | 0.394 | 0.417 | <1 |
| CC(=O)CCCO | C=C(O)CCCO | 0.529 | 0.577 | <1 |
| C=CC(NC(C)=O)SC=C[Si](C)(C)C | C=CC(NC(=C)O)SC=C[Si](C)(C)C | 1.174 | 1.208 | <1 |
| C=CC(NC(C)=O)SC=C[Si](C)(C)C | C=CC(N=C(C)O)SC=C[Si](C)(C)C | 0.522 | 0.559 | <1 |